Calculated isomers of C16H21NO (isolated molecules, 298.15 K, from a machine-learned potential, ±0.012 eV):

| isomer | ΔH relative to the lowest isomer listed (eV) |
| --- | --- |
| C=C[C@H](C[C@@H](C=C)c1ccc(C)cc1)NC(C)=O | 0.000 |
| C=C[C@@H](C[C@@H](C=C)NC(C)=O)c1ccc(C)cc1 | 0.022 |